Bond dissociation enthalpy by substituent (calculated, isolated molecules, 298.15 K, ±2 kJ/mol)

substituent      molecule             product                         bond dissociation enthalpy (kJ/mol)
ethyl            CCCCCCCSC            [CH2]CCCC + [CH2]CSC            365.5
chloro           CSCCCCCCl            [CH2]CSC + [CH2]CCCl            368.4
hydroxy          CSCCCCCO             [CH2]CSC + [CH2]CCO             368.4
aminomethyl      CSCCCCCCN            [CH2]CSC + [CH2]CCCN            368.5
tert-butyl       CSCCCCCC(C)(C)C      [CH2]CSC + [CH2]CCC(C)(C)C      368.7
ethynyl          C#CCCCCCSC           C#CCC[CH2] + [CH2]CSC           369.3
bromo            CSCCCCCBr            [CH2]CSC + [CH2]CCBr            369.4
acetyl           CSCCCCCC(C)=O        [CH2]CSC + [CH2]CCC(C)=O        369.4
methoxycarbonyl  COC(=O)CCCCCSC       [CH2]CCC(=O)OC + [CH2]CSC       370.7
nitro            CSCCCCC[N+](=O)[O-]  [CH2]CSC + [CH2]CC[N+](=O)[O-]  371.5
carbamoyl        CSCCCCCC(N)=O        [CH2]CSC + [CH2]CCC(N)=O        371.5
hydroxymethyl    CSCCCCCCO            [CH2]CSC + [CH2]CCCO            374.2

substituent    molecule                       product                                bond dissociation enthalpy (kJ/mol)
tert-butyl     COC(=O)c1ccc(C(C)(C)C)nn1      COC(=O)c1[c]cc(C(C)(C)C)nn1 + [H]      472.5
dimethylamino  COC(=O)c1ccc(N(C)C)nn1         COC(=O)c1[c]cc(N(C)C)nn1 + [H]         472.8
isopropyl      COC(=O)c1ccc(C(C)C)nn1         COC(=O)c1[c]cc(C(C)C)nn1 + [H]         473.2
methyl         COC(=O)c1ccc(C)nn1             COC(=O)c1[c]cc(C)nn1 + [H]             473.8
vinyl          C=Cc1ccc(C(=O)OC)nn1           C=Cc1c[c]c(C(=O)OC)nn1 + [H]           474.1
phenyl         COC(=O)c1ccc(-c2ccccc2)nn1     COC(=O)c1[c]cc(-c2ccccc2)nn1 + [H]     474.2
benzyl         COC(=O)c1ccc(Cc2ccccc2)nn1     COC(=O)c1[c]cc(Cc2ccccc2)nn1 + [H]     474.3
amino          COC(=O)c1ccc(N)nn1             COC(=O)c1[c]cc(N)nn1 + [H]             474.8
chloro         COC(=O)c1ccc(Cl)nn1            COC(=O)c1[c]cc(Cl)nn1 + [H]            476.6
acetamido      COC(=O)c1ccc(NC(C)=O)nn1       COC(=O)c1[c]cc(NC(C)=O)nn1 + [H]       476.8
carbamoyl      COC(=O)c1ccc(C(N)=O)nn1        COC(=O)c1[c]cc(C(N)=O)nn1 + [H]        477.5
nitro          COC(=O)c1ccc([N+](=O)[O-])nn1  COC(=O)c1[c]cc([N+](=O)[O-])nn1 + [H]  480.3

substituent    molecule                   product                            bond dissociation enthalpy (kJ/mol)
benzyl         CN(C)CNC(=O)CCc1ccccc1     CN(C)C[N]C(=O)CCc1ccccc1 + [H]     448.3
H              CC(=O)NCN(C)C              CC(=O)[N]CN(C)C + [H]              448.5
ethyl          CCCC(=O)NCN(C)C            CCCC(=O)[N]CN(C)C + [H]            449.0
4-aminophenyl  CN(C)CNC(=O)Cc1ccc(N)cc1   CN(C)C[N]C(=O)Cc1ccc(N)cc1 + [H]   450.5
tert-butyl     CN(C)CNC(=O)CC(C)(C)C      CN(C)C[N]C(=O)CC(C)(C)C + [H]      451.3
hydroxy        CN(C)CNC(=O)CO             CN(C)C[N]C(=O)CO + [H]             451.4
methylthio     CSCC(=O)NCN(C)C            CSCC(=O)[N]CN(C)C + [H]            453.5
acetyl         CC(=O)CC(=O)NCN(C)C        CC(=O)CC(=O)[N]CN(C)C + [H]        453.7
nitro          CN(C)CNC(=O)C[N+](=O)[O-]  CN(C)C[N]C(=O)C[N+](=O)[O-] + [H]  453.8
carbamoyl      CN(C)CNC(=O)CC(N)=O        CN(C)C[N]C(=O)CC(N)=O + [H]        456.2
hydroperoxy    CN(C)CNC(=O)COO            CN(C)C[N]C(=O)COO + [H]            458.7
peroxycarboxy  CN(C)CNC(=O)CC(=O)OO       CN(C)C[N]C(=O)CC(=O)OO + [H]       459.6